## Enthalpies of homolysis of c1ccc(-c2cc(-c3ccccc3)on2)cc1 (calculated, gas phase, 298.15 K, from a machine-learned potential, ±0.6 kcal/mol)

bond: radicals formed | enthalpy of homolysis (kcal/mol)
C-C: phenyl radical ([c]1ccccc1) + [c]1cc(-c2ccccc2)on1 | 123.5
C-C: [c]1cc(-c2ccccc2)no1 + phenyl radical ([c]1ccccc1) | 126.5
C-H: [c]1ccc(-c2cc(-c3ccccc3)on2)cc1 + hydrogen atom ([H]) | 112.9
C-H: [c]1cccc(-c2cc(-c3ccccc3)on2)c1 + hydrogen atom ([H]) | 112.8
C-H: [c]1ccccc1-c1cc(-c2ccccc2)on1 + hydrogen atom ([H]) | 112.4
C-H: [c]1c(-c2ccccc2)noc1-c1ccccc1 + hydrogen atom ([H]) | 120.3
C-H: [c]1ccccc1-c1cc(-c2ccccc2)no1 + hydrogen atom ([H]) | 112.8
C-H: [c]1cccc(-c2cc(-c3ccccc3)no2)c1 + hydrogen atom ([H]) | 112.9
C-H: [c]1ccc(-c2cc(-c3ccccc3)no2)cc1 + hydrogen atom ([H]) | 113.1